## Enthalpies of isomers of C14H25ClF2N4O3 (calculated, isolated molecules, 298.15 K, ±0.3 kcal/mol)

isomer                                                        relative enthalpy (kcal/mol)
CC[C@@]1(NO)CON[C@@H](C(F)F)[C@](Cl)(C(=O)N[C@@H]2CCCCN2)C1   2.9
CC[C@@]1(NO)CON[C@@H](C(F)F)[C@@](Cl)(C(=O)N[C@@H]2CCCCN2)C1  2.3
CC[C@@]1(NO)CON[C@H](C(F)F)[C@@](Cl)(C(=O)N[C@@H]2CCCCN2)C1   2.2
CC[C@@]1(NO)CON[C@@H](C(F)F)[C@@](Cl)(C(=O)N[C@H]2CCCCN2)C1   0.0